Electron affinities of radicals, computed (isolated molecules, 298.15 K, from a machine-learned potential, ±2 kJ/mol)

radical: anion | electron affinity (kJ/mol)
[C]#CCOS(=O)(=O)O: [C-]#CCOS(=O)(=O)O | 425.8
C#CCOS([O])(=O)=O: C#CCOS(=O)(=O)[O-] | 480.0
C=CCCOS([O])(=O)=O: C=CCCOS(=O)(=O)[O-] | 464.7
C=CCOS([O])(=O)=O: C=CCOS(=O)(=O)[O-] | 466.4
CC#CCOS([O])(=O)=O: CC#CCOS(=O)(=O)[O-] | 468.6
CC(=O)CCOS([O])(=O)=O: CC(=O)CCOS(=O)(=O)[O-] | 484.3
CC(=O)COS([O])(=O)=O: CC(=O)COS(=O)(=O)[O-] | 502.9
CC(C)(C)COS([O])(=O)=O: CC(C)(C)COS(=O)(=O)[O-] | 460.0
CC(C)COS([O])(=O)=O: CC(C)COS(=O)(=O)[O-] | 457.9